## Calculated torsional energies (isolated molecules, the rest relaxed at each angle, atoms numbered as in the SMILES, hydrogens last, from a machine-learned potential, ±0.1 kcal/mol)

### S[N@@]1C[C@@H]1Cl

H6-S1-N2-C3 angle (degrees): torsional energy (kcal/mol)
0: 1.4
60: 2.3
120: 0.4
180: 0.2
240: 2.4
300: 0.9

### O/C=C/[SiH3]

H5-O1-C2-C3 angle (degrees): torsional energy (kcal/mol)
0: 0.0
60: 4.7
120: 4.6
180: 1.3
240: 4.6
300: 4.7